Tautomeric equilibria (calculated, gas phase, 298.15 K, machine-learned potential, ±0.02 eV)

tautomer A: tautomer B | ΔH (A to B) (eV) | ΔG (A to B) (eV) | B at equilibrium (%)
C#CCC=C(O)NCC(C)C: C#CCCC(=O)NCC(C)C | -1.080 | -1.087 | >99
C#CCCC(O)=NCC(C)C: C#CCCC(=O)NCC(C)C | -0.642 | -0.633 | >99